## Isomers, calculated (gas phase, 298.15 K)

### C11H14O3 (±3 kJ/mol)

isomer: relative enthalpy (kJ/mol)
CC(=O)OCCc1cccc(CO)c1: 0
COc1cccc(CCOC(C)=O)c1: 26
COCCc1cccc(C(=O)OC)c1: 45
COCCc1cccc(OC(C)=O)c1: 46
COCc1cccc(CC(=O)OC)c1: 57

### C6H6N2O4 (±0.9 kJ/mol)

N#CCCOC(=O)/C=C/[N+](=O)[O-]: 0
N#CCCOC(=O)/C=C\[N+](=O)[O-]: 14

### C5H8O4 (±0.8 kJ/mol)

O=C(/C=C(\O)CO)CO: 0
O=C(/C=C(/O)CO)CO: 21